Computed electron affinities of radicals (isolated molecules, 298.15 K, from a machine-learned potential, ±0.6 kcal/mol)

radical,anion,electron affinity (kcal/mol)
N#CC([O])(Cc1cccs1)[N+](=O)[O-],N#CC([O-])(Cc1cccs1)[N+](=O)[O-],100.1